Calculated reaction thermochemistry (gas phase, 298.15 K, ±0.017 to 0.03 eV)

reaction: type; ΔH (eV); Gibbs energy of reaction (eV); log10 K
NPCCl + Cl → CPN + ClCl: reverse of the chlorination of a saturated carbon; 1.207; 1.183; -20.0
CPNC(=O)CCl + Cl → CPNC(C)=O + ClCl: reverse of the chlorination of a saturated carbon; 1.158; 1.114; -18.8
CC + CPNC=O → CPNC(C)=O + C: reverse of the exchange of groups with methane; -0.384; -0.379; 6.4
CPOc1cccc(Cl)c1 + Cl → CPOc1ccccc1 + ClCl: reverse of the chlorination of the aromatic ring; 1.272; 1.248; -21.1
CPOc1cccc([N+](=O)[O-])c1 + O → CPOc1ccccc1 + O[N+](=O)[O-]: reverse of the nitration of the aromatic ring with nitric acid; 1.321; 1.261; -21.3
CP(C)PCCl + Cl → CPP(C)C + ClCl: reverse of the chlorination of a saturated carbon; 1.120; 1.093; -18.5
CPP(C)CCl + Cl → CPP(C)C + ClCl: reverse of the chlorination of a saturated carbon; 1.172; 1.130; -19.1
SPCCl + Cl → CPS + ClCl: reverse of the chlorination of a saturated carbon; 1.125; 1.085; -18.3
CPS(=O)(=O)CCl + Cl → CPS(C)(=O)=O + ClCl: reverse of the chlorination of a saturated carbon; 1.041; 1.010; -17.1
CS(=O)(=O)PCCl + Cl → CPS(C)(=O)=O + ClCl: reverse of the chlorination of a saturated carbon; 1.084; 1.044; -17.6
CS(=O)PCCl + Cl → CPS(C)=O + ClCl: reverse of the chlorination of a saturated carbon; 1.092; 1.065; -18.0
CPS(=O)CCl + Cl → CPS(C)=O + ClCl: reverse of the chlorination of a saturated carbon; 1.067; 1.037; -17.5
CPc1ccc(Cl)cc1[N+](=O)[O-] + O → CPc1ccc(Cl)cc1 + O[N+](=O)[O-]: reverse of the nitration of the aromatic ring with nitric acid; 1.221; 1.134; -19.2
CPc1ccc(Cl)cc1Cl + Cl → CPc1ccc(Cl)cc1 + ClCl: reverse of the chlorination of the aromatic ring; 1.259; 1.227; -20.7
O=[N+]([O-])c1ccc(PCCl)cc1 + Cl → CPc1ccc([N+](=O)[O-])cc1 + ClCl: reverse of the chlorination of a saturated carbon; 1.135; 1.094; -18.5
CPc1ccc([N+](=O)[O-])cc1[N+](=O)[O-] + O → CPc1ccc([N+](=O)[O-])cc1 + O[N+](=O)[O-]: reverse of the nitration of the aromatic ring with nitric acid; 1.055; 0.977; -16.5
CPc1occc1Cl + Cl → CPc1ccco1 + ClCl: reverse of the chlorination of the aromatic ring; 1.131; 1.108; -18.7
CPc1cc([N+](=O)[O-])co1 + O → CPc1ccco1 + O[N+](=O)[O-]: reverse of the nitration of the aromatic ring with nitric acid; 1.170; 1.111; -18.8
CS(=O)(=O)C(P)Cl + Cl → CS(=O)(=O)CP + ClCl: reverse of the chlorination of a saturated carbon; 1.034; 1.007; -17.0
O=S(=O)(CP)CCl + Cl → CS(=O)(=O)CP + ClCl: reverse of the chlorination of a saturated carbon; 0.999; 0.981; -16.6
CCPCS(C)(=O)=O + CO → CS(=O)(=O)CPCCO + C: reverse of the exchange of groups with methane; -0.413; -0.279; 4.7
C=CPCS(C)(=O)=O + O → CS(=O)(=O)CPCCO: reverse of the loss of water; -0.561; -0.019; 0.3